Electron affinities of radicals, computed (isolated molecules, 298.15 K, from a machine-learned potential, ±2 kJ/mol):

| radical | anion | electron affinity (kJ/mol) |
| --- | --- | --- |
| C1CC2CCOC2C[N]1 | C1CC2CCOC2C[N-]1 | 90.5 |